Calculated bond dissociation enthalpies of Clc1ncccc1Cc1ccccc1 (isolated molecules, 298.15 K, from a machine-learned potential, ±2 kJ/mol)

{"bond": "C-Cl", "radicals_formed": "chlorine atom ([Cl]) + [c]1ncccc1Cc1ccccc1", "bond_dissociation_enthalpy_kj_per_mol": 390}
{"bond": "C-C", "radicals_formed": "Clc1[c]cccn1 + benzyl radical ([CH2]c1ccccc1)", "bond_dissociation_enthalpy_kj_per_mol": 391}
{"bond": "C-C", "radicals_formed": "[CH2]c1cccnc1Cl + phenyl radical ([c]1ccccc1)", "bond_dissociation_enthalpy_kj_per_mol": 383}
{"bond": "C-H", "radicals_formed": "Clc1n[c]ccc1Cc1ccccc1 + hydrogen atom ([H])", "bond_dissociation_enthalpy_kj_per_mol": 455}
{"bond": "C-H", "radicals_formed": "Clc1nc[c]cc1Cc1ccccc1 + hydrogen atom ([H])", "bond_dissociation_enthalpy_kj_per_mol": 476}
{"bond": "C-H", "radicals_formed": "Clc1ncc[c]c1Cc1ccccc1 + hydrogen atom ([H])", "bond_dissociation_enthalpy_kj_per_mol": 473}
{"bond": "C-H", "radicals_formed": "Clc1ncccc1[CH]c1ccccc1 + hydrogen atom ([H])", "bond_dissociation_enthalpy_kj_per_mol": 352}
{"bond": "C-H", "radicals_formed": "Clc1ncccc1Cc1[c]cccc1 + hydrogen atom ([H])", "bond_dissociation_enthalpy_kj_per_mol": 472}
{"bond": "C-H", "radicals_formed": "Clc1ncccc1Cc1c[c]ccc1 + hydrogen atom ([H])", "bond_dissociation_enthalpy_kj_per_mol": 471}
{"bond": "C-H", "radicals_formed": "Clc1ncccc1Cc1cc[c]cc1 + hydrogen atom ([H])", "bond_dissociation_enthalpy_kj_per_mol": 473}